Computed electron affinities of radicals (isolated molecules, 298.15 K, machine-learned potential, ±2 kJ/mol)

{"radical": "[CH2]C(=O)Sc1cccc(P(C)C)n1", "anion": "[CH2-]C(=O)Sc1cccc(P(C)C)n1", "electron_affinity_kj_per_mol": 239.4}
{"radical": "[CH2]C(=O)Sc1cnoc1", "anion": "[CH2-]C(=O)Sc1cnoc1", "electron_affinity_kj_per_mol": 254.0}